## Electron affinities of radicals, computed (isolated molecules, 298.15 K, machine-learned potential, ±1.8 kJ/mol)

| radical | anion | electron affinity (kJ/mol) |
| --- | --- | --- |
| [CH2]S(=O)C1COO1 | [CH2-]S(=O)C1COO1 | 212 |